Reaction energies (calculated, isolated molecules, 298.15 K, from a machine-learned potential, ±0.7 kcal/mol):

reaction	heat of reaction (kcal/mol)
C=CCCC(=O)OCC=C + [H][H] (hydrogen) = C=CCOC(=O)CCCC	-30.3
C=CCCC(=O)OCC=C + C=CC=C (1,3-butadiene) = C=CCCC(=O)OCC1CC=CCC1	-41.2
C=CCOC(=O)CB(O)O + BrBr (bromine) = O=C(CB(O)O)OCC(Br)CBr	-28.7
C=CCOC(=O)CB(O)O + ClCl (chlorine) = C=CCOC(=O)C(Cl)B(O)O + Cl (hydrogen chloride)	-22.0